# Tautomers (computed, gas phase, 298.15 K, from a machine-learned potential, ±2 kJ/mol)

tautomer A	tautomer B	ΔH (A to B) (kJ/mol)	ΔG (A to B) (kJ/mol)
C=COC([SiH3])C=CCC(C)=O	C=COC([SiH3])CC=CC(C)=O	-4	0
C=COC([SiH3])C=CCC(C)=O	C=COC([SiH3])C=CCC(=C)O	46	50
C=COC([SiH3])C=CCC(C)=O	C=COC([SiH3])C=CC=C(C)O	24	28
C=COC([SiH3])C=CCC(C)=O	C=COC([SiH3])CC=CC(=C)O	43	46
C=COCC=CC(C)=O	C=COCC=CC(=C)O	44	46